Computed conformers (gas phase, atoms numbered as in the SMILES, hydrogens last, machine-learned potential, ±0.1 kcal/mol)

CC(=O)[C@@]1(P(C)C)CCN[C@](O)(Cc2nccc3c2CCCC3)C1:

{"conformer": "1", "shape": "C1-C2-C4-P5 -102°; C2-C4-P5-C6 43°; N10-C11-O12-H39 -170°; N10-C11-C13-C14 -177°; C11-C13-C14-N15 -34°; C2 on C4 axial; P5 on C4 equatorial; O12 on C11 axial; C13 on C11 equatorial; hydrogen bond O12-H···N15 1.90 Å", "delta_e_kcal_per_mol": 0.00}
{"conformer": "2", "shape": "C1-C2-C4-P5 -72°; C2-C4-P5-C6 -74°; N10-C11-O12-H39 121°; N10-C11-C13-C14 -175°; C11-C13-C14-N15 90°; C2 on C4 axial; P5 on C4 equatorial; O12 on C11 axial; C13 on C11 equatorial; hydrogen bond O12-H···O3 1.89 Å", "delta_e_kcal_per_mol": 0.48}
{"conformer": "3", "shape": "C1-C2-C4-P5 90°; C2-C4-P5-C6 55°; N10-C11-O12-H39 -37°; N10-C11-C13-C14 -70°; C11-C13-C14-N15 77°; C2 on C4 axial; P5 on C4 equatorial; O12 on C11 axial; C13 on C11 equatorial; hydrogen bond N10-H···N15 2.19 Å", "delta_e_kcal_per_mol": 0.60}
{"conformer": "4", "shape": "C1-C2-C4-P5 77°; C2-C4-P5-C6 60°; N10-C11-O12-H39 -83°; N10-C11-C13-C14 55°; C11-C13-C14-N15 57°; hydrogen bond O12-H···N15 1.91 Å", "delta_e_kcal_per_mol": 1.56}
{"conformer": "5", "shape": "C1-C2-C4-P5 89°; C2-C4-P5-C6 -65°; N10-C11-O12-H39 -167°; N10-C11-C13-C14 175°; C11-C13-C14-N15 -17°; hydrogen bond O12-H···N15 1.90 Å", "delta_e_kcal_per_mol": 2.63}

CC(=O)C1(S(=O)(=O)C2CCCCC2)CSC1:

{"conformer": "1", "shape": "C1-C2-C4-S5 90°; C2-C4-S5-O6 169°; C4-S5-C8-C9 -175°; S5 on C8 equatorial", "delta_e_kcal_per_mol": 0.00}
{"conformer": "2", "shape": "C1-C2-C4-S5 83°; C2-C4-S5-O6 172°; C4-S5-C8-C9 -91°; S5 on C8 equatorial", "delta_e_kcal_per_mol": 1.29}
{"conformer": "3", "shape": "C1-C2-C4-S5 -79°; C2-C4-S5-O6 -169°; C4-S5-C8-C9 80°; S5 on C8 equatorial", "delta_e_kcal_per_mol": 1.39}
{"conformer": "4", "shape": "C1-C2-C4-S5 -88°; C2-C4-S5-O6 62°; C4-S5-C8-C9 -61°; S5 on C8 axial", "delta_e_kcal_per_mol": 2.04}

CC(=O)[C@@]1(S(=O)(=O)c2cc[nH]c2)C[C@@H]2CCCC[C@@H](NN)[C@H]2C1:

{"conformer": "1", "shape": "C1-C2-C4-S5 -83°; C2-C4-S5-O6 179°; C4-S5-C8-C9 80°; C18-C19-N20-N21 -70°; C19-N20-N21-H44 154°; hydrogen bond N20-H···O3 2.17 Å", "delta_e_kcal_per_mol": 0.00}
{"conformer": "2", "shape": "C1-C2-C4-S5 86°; C2-C4-S5-O6 -177°; C4-S5-C8-C9 90°; C18-C19-N20-N21 -65°; C19-N20-N21-H44 -85°", "delta_e_kcal_per_mol": 1.71}
{"conformer": "3", "shape": "C1-C2-C4-S5 -31°; C2-C4-S5-O6 -58°; C4-S5-C8-C9 87°; C18-C19-N20-N21 -52°; C19-N20-N21-H44 -154°", "delta_e_kcal_per_mol": 3.52}
{"conformer": "4", "shape": "C1-C2-C4-S5 52°; C2-C4-S5-O6 61°; C4-S5-C8-C9 76°; C18-C19-N20-N21 -166°; C19-N20-N21-H44 83°", "delta_e_kcal_per_mol": 3.52}
{"conformer": "5", "shape": "C1-C2-C4-S5 55°; C2-C4-S5-O6 65°; C4-S5-C8-C9 84°; C18-C19-N20-N21 -67°; C19-N20-N21-H44 -154°", "delta_e_kcal_per_mol": 3.74}

CC(=O)[C@@]1(S(=O)(=O)c2cc[nH]c2)C[C@@H]2CCCC[C@H](NN)[C@H]2C1:

{"conformer": "1", "shape": "C1-C2-C4-S5 -64°; C2-C4-S5-O6 -179°; C4-S5-C8-C9 81°; C18-C19-N20-N21 77°; C19-N20-N21-H44 -89°", "delta_e_kcal_per_mol": 0.00}
{"conformer": "2", "shape": "C1-C2-C4-S5 84°; C2-C4-S5-O6 -177°; C4-S5-C8-C9 90°; C18-C19-N20-N21 75°; C19-N20-N21-H44 29°", "delta_e_kcal_per_mol": 0.72}
{"conformer": "3", "shape": "C1-C2-C4-S5 51°; C2-C4-S5-O6 -67°; C4-S5-C8-C9 84°; C18-C19-N20-N21 73°; C19-N20-N21-H44 29°", "delta_e_kcal_per_mol": 1.40}
{"conformer": "4", "shape": "C1-C2-C4-S5 69°; C2-C4-S5-O6 -49°; C4-S5-C8-C9 86°; C18-C19-N20-N21 -58°; C19-N20-N21-H44 -151°", "delta_e_kcal_per_mol": 1.62}
{"conformer": "5", "shape": "C1-C2-C4-S5 49°; C2-C4-S5-O6 63°; C4-S5-C8-C9 83°; C18-C19-N20-N21 69°; C19-N20-N21-H44 -87°", "delta_e_kcal_per_mol": 3.18}